Electron affinities of radicals, calculated (gas phase, 298.15 K, from a machine-learned potential, ±0.5 kcal/mol)

radical,anion,electron affinity (kcal/mol)
O=CCNS(=O)(=O)[CH]F,O=CCNS(=O)(=O)[CH-]F,53.0
O=C[CH]NS(=O)(=O)CF,O=C[CH-]NS(=O)(=O)CF,57.3
O=CCS(=O)(=O)N[CH]C(=O)O,O=CCS(=O)(=O)N[CH-]C(=O)O,60.3
O=C[CH]S(=O)(=O)NCBr,O=C[CH-]S(=O)(=O)NCBr,80.2
O=C[CH]S(=O)(=O)NCC(=O)O,O=C[CH-]S(=O)(=O)NCC(=O)O,81.8
O=CC[N]S(=O)(=O)CF,O=CC[N-]S(=O)(=O)CF,85.7
O=CCS(=O)(=O)[N]CC(=O)O,O=CCS(=O)(=O)[N-]CC(=O)O,97.4
[O]C(=O)CNS(=O)(=O)CC=O,O=CCS(=O)(=O)NCC(=O)[O-],103.3